**Conformers of O=C(N[C@@H]1CCSC1)[C@@H]1O[C@@H]2CCCC[C@]23CCNCCC[C@@H]13 (computed, gas phase, atoms numbered as in the SMILES, hydrogens last, ±0.1 kcal/mol)**

| conformer | shape | relative energy (kcal/mol) |
| --- | --- | --- |
| 1 | O1-C2-N3-C4 -3°; C2-N3-C4-C5 -89°; O1-C2-C9-O10 -173°; O10 on C11 equatorial; C17 on C16 axial; C23 on C16 equatorial | 0.00 |
| 2 | O1-C2-N3-C4 -2°; C2-N3-C4-C5 -91°; O1-C2-C9-O10 -173°; O10 on C11 equatorial; C17 on C16 axial; C23 on C16 equatorial | 0.03 |
| 3 | O1-C2-N3-C4 6°; C2-N3-C4-C5 -144°; O1-C2-C9-O10 -173°; O10 on C11 equatorial; C17 on C16 axial; C23 on C16 equatorial | 0.20 |
| 4 | O1-C2-N3-C4 2°; C2-N3-C4-C5 -170°; O1-C2-C9-O10 -177°; O10 on C11 equatorial; C17 on C16 axial; C23 on C16 equatorial | 0.36 |
| 5 | O1-C2-N3-C4 3°; C2-N3-C4-C5 -159°; O1-C2-C9-O10 -171°; O10 on C11 equatorial; C17 on C16 axial; C23 on C16 equatorial | 1.82 |